**Calculated reaction enthalpies from bond strengths (isolated molecules, 298.15 K, bond dissociation enthalpies in kJ/mol, ±2 kJ/mol)**

benzonitrile (N#Cc1ccccc1) + ammonia (N) → N#Cc1cccc(N)c1 + hydrogen ([H][H]): ΔH 47 kJ/mol
  broken: C-H in benzonitrile (N#Cc1ccccc1) 474, N-H in ammonia (N) 449
  formed: C-N in N#Cc1cccc(N)c1 441, H-H in hydrogen ([H][H]) 435